Conformers, computed (isolated molecules, atoms numbered as in the SMILES, hydrogens last, ±0.4 kJ/mol)

CC(C)(C)CNC(=O)[C@H](N)C=O

conformer: shape, relative energy (kJ/mol)
- 1: C1-C2-C5-N6 -62°; C2-C5-N6-C7 -103°; C5-N6-C7-O8 -2°; N6-C7-C9-N10 7°; C7-C9-N10-H26 -132°; hydrogen bond N6-H···N10 2.14 Å; hydrogen bond N10-H···O12 2.15 Å, 0.0
- 2: C1-C2-C5-N6 60°; C2-C5-N6-C7 102°; C5-N6-C7-O8 1°; N6-C7-C9-N10 7°; C7-C9-N10-H26 110°; hydrogen bond N6-H···N10 2.15 Å; hydrogen bond N10-H···O12 2.15 Å, 0.7

CC(C)(C)CNC(=O)[C@H](N)CCl

- 1: C1-C2-C5-N6 -179°; C2-C5-N6-C7 -101°; C5-N6-C7-O8 0°; N6-C7-C9-N10 -10°; C7-C9-N10-H26 -87°; hydrogen bond N6-H···N10 2.14 Å, 0.0
- 2: C1-C2-C5-N6 61°; C2-C5-N6-C7 -100°; C5-N6-C7-O8 -1°; N6-C7-C9-N10 15°; C7-C9-N10-H26 81°; hydrogen bond N6-H···N10 2.15 Å, 2.2
- 3: C1-C2-C5-N6 -179°; C2-C5-N6-C7 101°; C5-N6-C7-O8 2°; N6-C7-C9-N10 -19°; C7-C9-N10-H26 -78°, 2.8
- 4: C1-C2-C5-N6 -62°; C2-C5-N6-C7 -104°; C5-N6-C7-O8 1°; N6-C7-C9-N10 -22°; C7-C9-N10-H26 -77°, 2.8

CC(C)(C)CNC(=O)[C@H](N)O

- 1: C1-C2-C5-N6 -180°; C2-C5-N6-C7 -101°; C5-N6-C7-O8 -1°; N6-C7-C9-N10 -37°; C7-C9-N10-H25 170°; hydrogen bond O11-H···O8 2.00 Å, 0.0
- 2: C1-C2-C5-N6 180°; C2-C5-N6-C7 103°; C5-N6-C7-O8 0°; N6-C7-C9-N10 -35°; C7-C9-N10-H25 -73°; hydrogen bond O11-H···O8 2.00 Å, 0.4
- 3: C1-C2-C5-N6 -61°; C2-C5-N6-C7 -103°; C5-N6-C7-O8 0°; N6-C7-C9-N10 141°; C7-C9-N10-H25 28°; hydrogen bond N10-H···O8 2.23 Å, 8.6